Molecules relaxed and distorted, calculated positions (Å). Atoms in the order of the SMILES, hydrogens last

**CC(C)C(O)(O)CC(F)(F)F**

Relaxed:
atom x y z
C1 -1.697 1.263 -0.379
C2 -0.631 0.419 -1.068
C3 0.449 1.301 -1.683
C4 -0.056 -0.671 -0.152
O5 -1.078 -1.487 0.370
O6 0.799 -1.430 -0.972
C7 0.683 -0.084 1.051
C8 1.140 -1.075 2.094
F9 1.749 -2.152 1.557
F10 0.152 -1.527 2.859
F11 2.036 -0.500 2.909
H12 -2.442 0.646 0.116
H13 -2.199 1.889 -1.116
H14 -1.256 1.932 0.361
H15 -1.106 -0.147 -1.876
H16 1.226 0.706 -2.157
H17 0.007 1.954 -2.435
H18 0.910 1.941 -0.930
H19 -1.498 -1.918 -0.380
H20 1.191 -2.120 -0.429
H21 0.049 0.630 1.571
H22 1.571 0.433 0.692

0.983 eV higher:
atom x y z
C1 -1.697 1.263 -0.379
C2 -0.631 0.419 -1.068
C3 0.449 1.301 -1.683
C4 -0.056 -0.671 -0.152
O5 -1.078 -1.487 0.370
O6 0.799 -1.430 -0.972
C7 0.683 -0.084 1.051
C8 1.140 -1.075 2.094
F9 1.749 -2.152 1.557
F10 0.152 -1.527 2.859
F11 2.036 -0.500 2.909
H12 -2.442 0.646 0.116
H13 -2.199 1.889 -1.116
H14 -1.256 1.932 0.361
H15 -1.106 -0.147 -1.876
H16 1.226 0.706 -2.157
H17 0.007 1.954 -2.435
H18 1.048 2.134 -0.703
H19 -1.498 -1.918 -0.380
H20 1.191 -2.120 -0.429
H21 0.049 0.630 1.571
H22 1.571 0.433 0.692

**[N-]=[N+]=NC1CCCC1**

Relaxed:
atom x y z
N1 -1.376 -2.489 2.255
N2 -1.016 -2.056 1.267
N3 -0.572 -1.691 0.179
C4 -0.951 -0.300 -0.187
C5 -0.172 0.053 -1.441
C6 1.247 0.329 -0.926
C7 1.068 0.844 0.522
C8 -0.435 0.712 0.832
H9 -2.033 -0.256 -0.324
H10 -0.608 0.954 -1.873
H11 -0.213 -0.738 -2.187
H12 1.776 1.038 -1.558
H13 1.820 -0.596 -0.924
H14 1.397 1.876 0.631
H15 1.658 0.246 1.214
H16 -0.949 1.657 0.657
H17 -0.641 0.417 1.861

4.162 eV higher:
atom x y z
N1 -1.322 -2.582 2.271
N2 -0.818 -2.086 1.336
N3 -0.517 -1.758 0.125
C4 -0.995 -0.223 -0.207
C5 -0.179 0.021 -1.552
C6 1.476 0.414 -0.736
C7 0.987 0.797 0.511
C8 -0.390 0.698 0.897
H9 -1.977 -0.247 -0.376
H10 -0.667 1.034 -1.891
H11 -0.251 -0.689 -2.155
H12 1.867 0.979 -1.404
H13 1.774 -0.632 -0.885
H14 1.397 1.783 0.659
H15 1.694 0.282 1.216
H16 -0.976 1.770 0.696
H17 -0.675 0.316 1.854